Computed electron affinities of radicals (isolated molecules, 298.15 K, machine-learned potential, ±2 kJ/mol)

| radical | anion | electron affinity (kJ/mol) |
| --- | --- | --- |
| C[Si](C)(C)OC=CB([O])O | C[Si](C)(C)OC=CB([O-])O | 302.5 |
| [NH]C(=O)c1cnccc1[N+](=O)[O-] | [NH-]C(=O)c1cnccc1[N+](=O)[O-] | 347.5 |